Computed proton affinities (isolated molecules, 298.15 K, from a machine-learned potential, ±3 kJ/mol)

O=Cc1ccc2cccc(-c3ccccc3)c2c1:

ion formed	atom	proton affinity (kJ/mol)
[OH+]=Cc1ccc2cccc(-c3ccccc3)c2c1	O	873

NC(=O)N1CCN([N+](=O)[O-])CC1:

ion formed	atom	proton affinity (kJ/mol)
NC(=[OH+])N1CCN([N+](=O)[O-])CC1	O	877
NC(=O)N1CC[NH+]([N+](=O)[O-])CC1	N	829

C[Si](C)(C)C1CC(=O)OC1=O:

ion formed	atom	proton affinity (kJ/mol)
C[Si](C)(C)C1CC(=O)OC1=[OH+]	O	832

CS(=O)(=O)[SiH2]OCc1ccc(C#N)cc1:

ion formed	atom	proton affinity (kJ/mol)
CS(=O)(=[OH+])[SiH2]OCc1ccc(C#N)cc1	O	832
CS(=O)(=O)[SiH2]OCc1ccc(C#[NH+])cc1	N	832
CS(=O)(=O)[SiH2][OH+]Cc1ccc(C#N)cc1	O	779

CC(C)(C)c1cc(CO)cc([N+](=O)[O-])c1:

ion formed	atom	proton affinity (kJ/mol)
CC(C)(C)c1cc(C[OH2+])cc([N+](=O)[O-])c1	O	775